# Geometry and vibrations (computed, gas phase, Å, at the energy minimum)

## COCC/C(=N\CCO)OC, C7H15NO3

26
COCC/C(=N\CCO)OC
H 0.381 -2.024 -2.911
O 1.355 1.845 0.944
C 1.198 1.536 -1.481
C 0.183 -2.371 -1.900
C -1.702 -0.101 0.967
H 2.828 0.950 -0.217
H 0.905 1.011 1.129
C 2.083 1.749 -0.262
H -1.095 1.575 -0.219
O -0.743 -1.511 -1.244
O -0.480 -0.199 1.674
H 2.608 2.698 -0.371
H -2.123 -1.099 0.825
C -0.357 -0.220 -1.119
H -1.338 -0.293 3.557
N 0.755 0.158 -1.589
H -1.000 -1.862 2.787
H 0.378 2.258 -1.447
H 1.788 1.750 -2.373
H -2.333 0.551 -0.962
H -0.289 -3.348 -1.913
C -0.637 -0.840 2.921
H 0.338 -0.862 3.398
C -1.415 0.549 -0.374
H -2.414 0.505 1.535
H 1.124 -2.405 -1.355

Vibrational wavenumbers, cm⁻¹: 53, 59, 85, 89, 143, 163, 177, 200, 217, 237, 246, 316, 330, 381, 454, 513, 525, 608, 646, 675, 766, 859, 894, 935, 991, 1026, 1052, 1102, 1110, 1120, 1128, 1168, 1185, 1188, 1212, 1226, 1231, 1257, 1275, 1288, 1326, 1373, 1379, 1396, 1417, 1430, 1473, 1477, 1483, 1489, 1500, 1504, 1509, 1512, 1514, 1529, 1744, 3004, 3010, 3018, 3025, 3055, 3058, 3067, 3068, 3076, 3095, 3133, 3147, 3147, 3163, 3721
Zero-point energy: 598 kJ/mol
Entropy at 298.15 K (vibrations below 60 cm^-1 counted as 60): 468.4 J/(mol K)
Rotational constants (GHz): 1.065, 0.996, 0.637

## CC/C=N\CC(C)=O, C6H11NO

19
CC/C=N\CC(C)=O
N -0.018 0.382 -1.713
H 1.279 1.915 -1.207
C -1.038 -0.304 -1.386
H 2.186 2.130 1.305
H -2.312 -2.487 -0.401
H 3.373 1.360 0.265
C -1.751 -0.419 -0.070
C 0.634 1.190 -0.709
C 2.563 1.164 0.969
H -1.468 -0.909 -2.185
H -0.835 -2.273 0.545
O 1.298 -0.791 0.462
H -2.416 -1.977 1.282
C 1.485 0.386 0.263
H 2.947 0.594 1.809
H -0.065 1.769 -0.093
H -1.264 0.173 0.701
H -2.762 -0.023 -0.204
C -1.834 -1.880 0.368

Vibrational wavenumbers, cm⁻¹: 57, 91, 106, 128, 165, 224, 281, 311, 377, 462, 489, 587, 648, 768, 814, 884, 895, 931, 974, 1029, 1057, 1086, 1110, 1173, 1197, 1249, 1290, 1336, 1361, 1396, 1411, 1424, 1474, 1481, 1486, 1489, 1506, 1520, 1720, 1785, 2997, 3031, 3044, 3044, 3080, 3082, 3109, 3115, 3125, 3142, 3165
Zero-point energy: 429 kJ/mol
Entropy at 298.15 K (vibrations below 60 cm^-1 counted as 60): 398.7 J/(mol K)
Rotational constants (GHz): 3.450, 1.339, 1.091

## c1ccc(Oc2ccnc(C3CC3)n2)cc1, C13H12N2O

28
c1ccc(Oc2ccnc(C3CC3)n2)cc1
C -0.536 0.570 -3.589
H -0.722 -3.917 -0.272
C -1.213 1.768 1.833
N -0.150 -0.084 -0.993
H -0.748 2.609 -2.900
C 1.361 1.126 2.678
N -0.312 -0.719 -3.284
C -0.157 1.744 0.939
H -0.686 0.790 -4.638
H 0.495 0.905 4.631
H 0.136 -3.064 -2.458
C -0.574 1.575 -2.650
H 2.360 0.876 3.005
H -1.789 1.483 3.877
C -0.972 1.466 3.170
C 1.095 -2.662 -0.486
H -0.899 -2.191 0.321
C 1.132 1.431 1.343
H 1.749 -3.514 -0.597
C -0.367 1.166 -1.331
C 0.137 -2.384 -1.622
C 0.311 1.142 3.593
H 1.933 1.419 0.618
C -0.127 -0.983 -1.994
C -0.364 -2.900 -0.293
O -0.407 2.123 -0.378
H -2.202 2.022 1.479
H 1.517 -1.795 -0.001

Vibrational wavenumbers, cm⁻¹: 17, 31, 57, 73, 141, 149, 194, 248, 327, 329, 396, 418, 418, 473, 490, 580, 591, 623, 654, 701, 704, 727, 783, 799, 802, 836, 841, 843, 852, 914, 922, 927, 981, 994, 1002, 1002, 1005, 1021, 1044, 1057, 1089, 1091, 1093, 1130, 1137, 1172, 1181, 1213, 1220, 1233, 1246, 1256, 1320, 1332, 1346, 1391, 1461, 1468, 1484, 1490, 1507, 1529, 1616, 1630, 1647, 1650, 3149, 3152, 3182, 3186, 3194, 3204, 3210, 3213, 3215, 3233, 3241, 3254
Zero-point energy: 588 kJ/mol
Entropy at 298.15 K (vibrations below 60 cm^-1 counted as 60): 475.9 J/(mol K)
Rotational constants (GHz): 0.863, 0.403, 0.308

## O=C(CNc1cnoc1)Nc1cccc(B(O)O)c1, C11H12BN3O4

31
O=C(CNc1cnoc1)Nc1cccc(B(O)O)c1
C -1.982 -0.162 -0.004
C -2.660 -2.412 -0.523
H 1.413 2.501 2.311
N 4.968 0.202 -1.281
C 1.654 2.167 1.303
O 3.957 0.834 -1.978
H -2.183 0.895 0.082
B -4.391 -0.509 -0.854
H 1.138 -0.208 1.182
C 3.419 0.990 0.166
H 5.291 -0.145 0.725
H -3.780 1.268 -1.357
C -2.969 -1.051 -0.446
N 2.748 1.215 1.375
H -1.164 -3.929 -0.244
H -3.397 -3.119 -0.883
H 2.195 1.812 -1.523
H -5.338 -2.152 -0.428
C -1.398 -2.877 -0.170
C -0.428 -1.988 0.265
H 1.890 3.049 0.703
C 0.375 1.574 0.716
O -0.476 2.304 0.241
H 0.558 -2.345 0.534
C -0.716 -0.625 0.351
H 3.385 1.418 2.128
C 4.643 0.290 -0.018
N 0.302 0.223 0.816
O -5.507 -1.288 -0.804
O -4.591 0.765 -1.283
C 3.044 1.303 -1.101

Vibrational wavenumbers, cm⁻¹: 15, 24, 46, 52, 58, 85, 88, 135, 155, 215, 226, 261, 312, 328, 352, 389, 405, 453, 492, 507, 532, 553, 563, 577, 583, 601, 633, 660, 672, 683, 699, 720, 724, 781, 798, 804, 875, 913, 919, 924, 926, 936, 966, 990, 999, 1011, 1015, 1021, 1051, 1109, 1114, 1138, 1147, 1193, 1215, 1240, 1268, 1268, 1305, 1316, 1345, 1355, 1372, 1395, 1432, 1470, 1481, 1485, 1511, 1518, 1583, 1636, 1653, 1677, 1755, 3034, 3109, 3163, 3172, 3201, 3222, 3247, 3272, 3567, 3589, 3886, 3900
Zero-point energy: 622 kJ/mol
Entropy at 298.15 K (vibrations below 60 cm^-1 counted as 60): 557.8 J/(mol K)
Rotational constants (GHz): 0.775, 0.167, 0.155

## CN(C)N1C=CNC=C1, C6H11N3

20
CN(C)N1C=CNC=C1
N -1.247 0.348 -0.495
H -2.454 -0.539 1.029
C 0.847 1.379 -0.446
H -2.631 1.216 0.783
C 0.350 -0.200 1.243
N 2.469 -0.285 0.137
H 2.846 1.370 -1.130
C -0.951 -0.910 -1.168
C 1.590 -0.693 1.145
C -2.469 0.266 0.281
H -0.881 -1.760 -0.478
H -1.744 -1.107 -1.888
H -3.297 0.074 -0.400
H -0.303 -0.524 2.039
H 0.553 2.262 -0.991
N -0.167 0.792 0.356
C 2.085 0.884 -0.539
H -0.008 -0.815 -1.705
H 3.444 -0.347 0.369
H 1.969 -1.411 1.855

Vibrational wavenumbers, cm⁻¹: 66, 100, 224, 242, 260, 272, 357, 416, 427, 490, 523, 546, 652, 656, 731, 762, 794, 906, 914, 927, 982, 1016, 1045, 1064, 1078, 1113, 1181, 1205, 1226, 1249, 1276, 1307, 1375, 1430, 1445, 1454, 1483, 1488, 1500, 1504, 1519, 1683, 1729, 2963, 2983, 3085, 3087, 3129, 3144, 3204, 3216, 3223, 3235, 3629
Zero-point energy: 452 kJ/mol
Entropy at 298.15 K (vibrations below 60 cm^-1 counted as 60): 381.0 J/(mol K)
Rotational constants (GHz): 3.308, 1.285, 1.192

## COC[C@@H](NCC(C)=O)C(=O)O, C7H13NO4

25
COC[C@@H](NCC(C)=O)C(=O)O
C -2.622 -1.711 1.934
O 0.934 -1.446 -1.283
O -1.518 -0.834 1.806
H 3.743 -0.183 -2.034
H -1.267 -1.048 -0.241
H 2.127 1.261 -0.675
H 2.777 -0.530 -3.459
H -2.354 0.273 0.264
C -0.412 1.870 1.413
C 2.931 -0.802 -2.414
O -0.167 2.999 1.076
C 1.656 -0.547 -1.653
H -3.562 -1.177 1.777
C 1.346 0.908 -1.369
H 3.196 -1.852 -2.352
H -2.597 -2.117 2.940
O -0.843 1.584 2.643
H 0.622 0.106 0.847
H 1.488 1.469 -2.294
C -0.236 0.674 0.472
H -1.095 0.641 2.671
H -2.545 -2.524 1.210
C -1.432 -0.270 0.503
H -0.170 2.128 -0.896
N 0.001 1.129 -0.886

Vibrational wavenumbers, cm⁻¹: 36, 53, 66, 78, 98, 103, 142, 176, 206, 236, 261, 310, 331, 379, 415, 469, 475, 538, 615, 636, 730, 775, 796, 832, 866, 894, 975, 986, 1058, 1074, 1113, 1120, 1164, 1184, 1193, 1226, 1233, 1240, 1253, 1286, 1334, 1346, 1391, 1414, 1418, 1463, 1467, 1476, 1484, 1488, 1502, 1512, 1528, 1548, 1783, 1823, 2936, 3008, 3017, 3036, 3045, 3074, 3084, 3109, 3116, 3151, 3166, 3516, 3520
Zero-point energy: 547 kJ/mol
Entropy at 298.15 K (vibrations below 60 cm^-1 counted as 60): 489.8 J/(mol K)
Rotational constants (GHz): 1.216, 0.590, 0.428